## Car of single atoms of H, O and S, H8S8O9, calculated

Start (Å):
S (-3.61, -0.04, -0.04); O (-2.05, 0.03, 0.06); O (-0.63, 0.04, -0.01); S (0.88, 0.10, 0.09); O (2.31, -0.10, -0.11); S (3.79, 0.02, 0.05); S (5.02, 0.20, -0.01); H (5.10, 1.68, 0.03); H (3.74, 2.00, -0.07); S (2.49, 2.11, 0.06); O (1.77, 3.58, 0.04); H (0.47, 4.12, -0.03); O (-0.92, 3.98, -0.03); O (-2.16, 3.67, -0.05); S (-2.81, 2.39, -0.01); H (-4.16, 2.07, 0.05); H (-4.99, 1.46, 0.12); H (-1.54, -1.49, 0.05); O (-4.56, -1.54, 0.01); O (-3.70, -2.75, 0.15); H (-2.37, -2.75, -0.07); S (4.54, -1.50, 0.02); S (1.55, -1.46, -0.08); H (2.38, -2.69, -0.00); O (3.64, -2.74, -0.01)

Relaxed: H2S3O, HSO3, S2O2, H2SO, SO2 and 2 other small pieces
Energy released: 6357 kJ/mol, ±2%

Heated to 2200 K, 1.5 ps at each temperature: H2S3O, S2O2, SO2 (sulfur dioxide), HSO, 2 HO and 3 other small pieces

---

## Fish of single atoms of C, H and S, C5H4S5

Start (Å):
S (4.09, 0.02, 0.01); C (1.49, 1.17, 0.02); S (0.16, 1.92, 0.03); H (-0.91, 1.23, -0.06); C (-1.97, 0.43, 0.05); S (-3.02, -0.51, -0.00); H (-3.98, -1.36, 0.09); C (-4.09, 0.03, 0.03); S (-4.02, 1.43, -0.02); H (-3.07, 0.59, 0.01); C (-0.94, -1.19, -0.06); S (0.24, -1.92, -0.06); H (1.37, -1.37, 0.01); C (2.73, -0.56, -0.02)

Relaxed: C2H4S2 and 3 CS
Energy released: 3517 kJ/mol, ±2%

Relaxed positions (Å):
S 3.73 0.02 1.02
C 1.97 2.96 0.22
S 0.86 3.89 -0.31
H 0.47 0.14 -0.41
C -0.59 0.05 -0.28
S -2.96 -1.24 -0.27
H -3.04 -2.31 0.53
C -7.31 1.70 -0.13
S -5.94 1.03 0.07
H -1.17 0.95 -0.13
C -1.20 -1.14 -0.29
S -0.41 -2.70 -0.43
H 0.83 -2.27 -0.13
C 2.85 -1.15 0.58

---

## Ladder of single atoms of C and Mg, C8Mg8

Start (Å):
Mg (0.07, -0.05, 0.04); Mg (0.07, 1.77, -0.03); Mg (0.05, 3.51, 0.03); Mg (-0.06, 5.29, -0.09); Mg (-0.06, 6.85, 0.01); Mg (0.01, 8.72, -0.09); Mg (-0.03, 10.40, -0.01); C (3.63, 0.07, 0.04); C (3.64, 1.83, 0.02); C (3.68, 3.44, -0.09); C (3.70, 5.28, -0.02); C (3.65, 7.00, 0.05); C (3.64, 8.60, -0.01); C (3.67, 10.49, 0.09); Mg (1.83, 5.49, -0.06); C (1.90, 8.80, -0.04)

Relaxed: C8Mg8
Energy released: 54.2 eV, ±2%

---

## Snake of single atoms of C and O, C6O6

Start (Å):
O (-0.01, 0.04, 0.02); C (0.70, 1.15, 0.04); O (1.88, 1.81, -0.10); C (2.65, 0.89, 0.07); O (3.57, -0.26, 0.01); C (4.34, -1.26, 0.00); O (5.42, -1.61, -0.00); C (6.29, -0.80, -0.08); O (7.02, 0.41, -0.07); C (7.89, 1.45, -0.02); O (9.05, 1.66, 0.01); C (9.97, 0.59, -0.06)

Relaxed: 6 CO
Energy released: 3020 kJ/mol, ±2%

Relaxed positions (Å):
O (-2.13, 2.25, 0.42); C (-2.69, 3.23, 0.46); O (1.10, 3.05, -0.07); C (1.84, 2.49, 0.58); O (4.60, -1.62, -0.52); C (4.30, -2.71, -0.48); O (7.65, -3.03, -0.41); C (8.60, -2.45, -0.60); O (7.07, 0.41, 0.10); C (6.79, 1.50, 0.06); O (10.38, 0.83, 0.14); C (11.26, 0.12, 0.12)